## Vibrations (computed, isolated molecules, harmonic)

### O[C@@H](c1ccccc1)[C@H](CSc1ccncc1)Nc1cc[nH]c1, C18H19N3OS

Vibrational wavenumbers, cm⁻¹: 5, 24, 36, 37, 50, 58, 74, 77, 136, 149, 179, 202, 218, 238, 266, 277, 325, 341, 381, 395, 408, 408, 427, 432, 448, 520, 538, 558, 625, 625, 631, 650, 671, 674, 690, 709, 712, 730, 743, 748, 761, 784, 811, 821, 839, 856, 860, 871, 878, 901, 927, 942, 977, 987, 991, 1000, 1005, 1006, 1018, 1048, 1070, 1081, 1084, 1087, 1093, 1101, 1110, 1135, 1143, 1168, 1172, 1197, 1200, 1226, 1239, 1247, 1252, 1265, 1288, 1312, 1320, 1336, 1345, 1354, 1376, 1381, 1418, 1434, 1438, 1469, 1485, 1489, 1512, 1515, 1532, 1551, 1594, 1620, 1633, 1636, 1653, 3036, 3043, 3055, 3112, 3156, 3171, 3175, 3181, 3191, 3196, 3202, 3210, 3210, 3241, 3269, 3273, 3523, 3680, 3703
Zero-point energy: 214.3 kcal/mol
Entropy at 298.15 K (vibrations below 60 cm^-1 counted as 60): 619.8 J/(mol K)
Rotational constants (GHz): 0.335, 0.201, 0.182

### O=C(N[C@@H]1CCC[C@@H]2C[C@@H]21)c1nccs1, C11H14N2OS

Vibrational wavenumbers, cm⁻¹: 32, 40, 56, 80, 123, 177, 196, 212, 264, 276, 351, 387, 429, 462, 486, 499, 556, 566, 621, 639, 671, 747, 748, 771, 778, 788, 839, 855, 880, 898, 904, 908, 936, 947, 981, 1035, 1056, 1079, 1082, 1087, 1117, 1133, 1143, 1167, 1179, 1190, 1211, 1232, 1247, 1288, 1295, 1350, 1356, 1361, 1379, 1383, 1397, 1404, 1430, 1446, 1491, 1498, 1503, 1513, 1526, 1566, 1729, 3026, 3032, 3034, 3058, 3082, 3090, 3099, 3135, 3160, 3172, 3228, 3232, 3263, 3600
Zero-point energy: 150.4 kcal/mol
Entropy at 298.15 K (vibrations below 60 cm^-1 counted as 60): 483.8 J/(mol K)
Rotational constants (GHz): 1.509, 0.251, 0.227

### c1cc(CCC2CCC2)cc(OCc2nnc3ncncc3n2)c1, C18H19N5O

Vibrational wavenumbers, cm⁻¹: 5, 27, 31, 40, 52, 71, 93, 130, 141, 151, 168, 200, 229, 245, 275, 304, 325, 366, 407, 408, 436, 445, 478, 484, 486, 505, 531, 538, 545, 606, 615, 631, 648, 701, 706, 727, 748, 773, 787, 795, 806, 846, 853, 876, 897, 909, 917, 921, 934, 944, 948, 976, 981, 985, 987, 1012, 1013, 1015, 1047, 1055, 1074, 1103, 1114, 1124, 1126, 1150, 1178, 1190, 1200, 1215, 1233, 1239, 1256, 1264, 1268, 1273, 1277, 1289, 1293, 1309, 1314, 1324, 1352, 1359, 1361, 1379, 1403, 1409, 1417, 1455, 1476, 1479, 1481, 1488, 1491, 1495, 1500, 1517, 1531, 1574, 1592, 1635, 1645, 1653, 3016, 3030, 3034, 3045, 3050, 3054, 3059, 3063, 3080, 3106, 3109, 3113, 3128, 3176, 3178, 3189, 3194, 3204, 3211
Zero-point energy: 219.2 kcal/mol
Entropy at 298.15 K (vibrations below 60 cm^-1 counted as 60): 605.6 J/(mol K)
Rotational constants (GHz): 0.314, 0.234, 0.168